Relaxed molecules, computed positions (Å). Atoms in no particular order

atom x y z
C1 -2.539 1.433 2.960
N2 -0.224 1.979 -0.987
C3 -0.368 -0.102 -0.982
O4 -0.727 1.179 -3.146
H5 0.606 0.329 2.794
H6 1.121 0.914 0.303
C7 2.193 -2.462 -2.214
H8 2.890 -2.937 -2.881
O9 0.995 -2.003 -0.386
H10 -0.034 2.966 -1.038
C11 1.345 -1.339 -2.491
C12 1.940 -2.818 -0.933
C13 0.061 0.992 0.057
H14 -3.465 1.686 3.448
S15 -2.352 1.710 1.281
C16 -0.736 1.117 1.305
C17 -0.502 1.071 -1.972
H18 1.248 -0.787 -3.409
H19 -1.327 -0.551 -0.720
H20 2.323 -3.587 -0.290
C21 -1.408 0.911 3.519
C22 -0.369 0.732 2.565
C23 0.646 -1.107 -1.353
H24 -1.317 0.674 4.568

Bonds of each atom but hydrogen, with their lengths:
C1: H14 1.077, S15 1.712, C21 1.365
N2: H10 1.006, C13 1.465, C17 1.368
C3: C13 1.569, C17 1.541, H19 1.091, C23 1.475
O4: C17 1.200
C7: H8 1.075, C11 1.434, C12 1.353
O9: C12 1.363, C23 1.364
C11: C7 1.434, H18 1.076, C23 1.356
C12: C7 1.353, O9 1.363, H20 1.073
C13: N2 1.465, C3 1.569, H6 1.091, C16 1.486
S15: C1 1.712, C16 1.722
C16: C13 1.486, S15 1.722, C22 1.368
C17: N2 1.368, C3 1.541, O4 1.200
C21: C1 1.365, C22 1.422, H24 1.079
C22: H5 1.080, C16 1.368, C21 1.422
C23: C3 1.475, O9 1.364, C11 1.356

Double bond: O4=C17
Aromatic bonds: C1:S15, C1:C21, C7:C11, C7:C12, O9:C12, O9:C23, C11:C23, S15:C16, C16:C22, C21:C22

SMILES: O=C1N[C@@H](c2cccs2)[C@@H]1c1ccco1

Atoms in the order of the SMILES: O4, C17, N2, C13, C16, C22, C21, C1, S15, C3, C23, C11, C7, C12, O9

atom x y z
C1 0.376 -0.064 -0.195
C2 -0.183 0.671 -2.835
H3 -2.484 0.916 3.113
N4 -0.337 -0.376 2.080
H5 3.172 -1.500 2.973
C6 1.375 -0.075 -1.163
H7 2.372 -0.375 -0.878
H8 -2.189 0.987 -2.171
C9 -0.073 -0.724 3.332
C10 2.161 -1.185 2.747
H11 -1.698 0.335 0.177
O12 -0.555 1.043 -4.086
H13 -2.938 -0.761 2.743
H14 0.851 0.019 -5.219
C15 1.108 0.287 -2.478
H16 1.905 0.266 -3.206
C17 0.676 -0.450 1.197
H18 1.257 1.713 -4.848
C19 -0.917 0.324 -0.570
N20 1.920 -0.840 1.477
H21 1.409 -1.432 4.753
C22 -2.715 -0.056 3.538
H23 -0.042 1.341 -6.002
C24 -1.195 0.687 -1.872
C25 1.198 -1.151 3.732
S26 -1.342 -0.645 4.534
H27 -3.560 0.023 4.218
C28 0.446 1.024 -5.087

Bonds of each atom but hydrogen, with their lengths:
C1: C6 1.391, C17 1.475, C19 1.401
C2: O12 1.357, C15 1.393, C24 1.397
N4: C9 1.326, C17 1.346
C6: C1 1.391, H7 1.079, C15 1.390
C9: N4 1.326, C25 1.399, S26 1.750
C10: H5 1.083, N20 1.338, C25 1.378
O12: C2 1.357, C28 1.416
C15: C2 1.393, C6 1.390, H16 1.080
C17: C1 1.475, N4 1.346, N20 1.333
C19: C1 1.401, H11 1.081, C24 1.380
N20: C10 1.338, C17 1.333
C22: H3 1.086, H13 1.086, S26 1.796, H27 1.088
C24: C2 1.397, H8 1.080, C19 1.380
C25: C9 1.399, C10 1.378, H21 1.080
S26: C9 1.750, C22 1.796
C28: O12 1.416, H14 1.092, H18 1.091, H23 1.084

Aromatic bonds: C1:C6, C1:C19, C2:C15, C2:C24, N4:C9, N4:C17, C6:C15, C9:C25, C10:N20, C10:C25, C17:N20, C19:C24

SMILES: COc1ccc(-c2nccc(SC)n2)cc1

Atoms in the order of the SMILES: C28, O12, C2, C24, C19, C1, C17, N20, C10, C25, C9, S26, C22, N4, C6, C15